**Electron affinities of radicals (calculated, gas phase, 298.15 K, from a machine-learned potential, ±0.5 kcal/mol)**

radical	anion	electron affinity (kcal/mol)
CN=C(C[NH])CC(C)=O	CN=C(C[NH-])CC(C)=O	33.7
CN=C(C[NH])CC(F)F	CN=C(C[NH-])CC(F)F	34.2
[CH2]C(=O)CC(CN)=NC	[CH2-]C(=O)CC(CN)=NC	51.3
[CH2]C(=O)NCC(=NC)B(O)O	[CH2-]C(=O)NCC(=NC)B(O)O	52.8
CN=C([CH]C(=O)OC)CF	CN=C([CH-]C(=O)OC)CF	58.4
CN=C([CH]C(C)=O)CN	CN=C([CH-]C(C)=O)CN	63.0
CN=C(CNC(C)=O)B([O])O	CN=C(CNC(C)=O)B([O-])O	88.0